**Bond strengths of Clc1ccc2cccc(Cl)c2c1, computed (isolated molecules, 298.15 K, machine-learned potential, ±0.5 kcal/mol)**

bond	radicals formed	bond dissociation enthalpy (kcal/mol)
C-Cl	chlorine atom, [Cl] + Clc1cccc2cc[c]cc12	96.9
C-Cl	Clc1ccc2ccc[c]c2c1 + chlorine atom, [Cl]	97.1
C-H	Clc1ccc2c[c]cc(Cl)c2c1 + hydrogen atom, [H]	113.3
C-H	Clc1c[c]c2cccc(Cl)c2c1 + hydrogen atom, [H]	113.5
C-H	Clc1ccc2[c]ccc(Cl)c2c1 + hydrogen atom, [H]	113.8
C-H	Clc1ccc2cc[c]c(Cl)c2c1 + hydrogen atom, [H]	114.5
C-H	Clc1[c]cc2cccc(Cl)c2c1 + hydrogen atom, [H]	114.7
C-H	Clc1[c]c2c(Cl)cccc2cc1 + hydrogen atom, [H]	115.3